## Conformers (calculated, gas phase, atoms numbered as in the SMILES, hydrogens last, ±0.4 kJ/mol)

### Oc1nc(Cl)c[nH]1

| conformer | shape | energy above the lowest (kJ/mol) |
| --- | --- | --- |
| 1 | H8-O1-C2-N3 1° | 0.00 |
| 2 | H8-O1-C2-N3 -176° | 27.53 |

### Sc1nc(Cl)c[nH]1

| conformer | shape | energy above the lowest (kJ/mol) |
| --- | --- | --- |
| 1 | H8-S1-C2-N3 0° | 0.00 |
| 2 | H8-S1-C2-N3 -180° | 6.36 |

### c1ccc(Cc2c[nH]c(C3CC3)n2)cc1

| conformer | shape | energy above the lowest (kJ/mol) |
| --- | --- | --- |
| 1 | C3-C4-C5-C6 -89°; C4-C5-C6-C7 -2°; N8-C9-C10-C11 -142° | 0.00 |
| 2 | C3-C4-C5-C6 119°; C4-C5-C6-C7 -102°; N8-C9-C10-C11 145° | 2.59 |
| 3 | C3-C4-C5-C6 -70°; C4-C5-C6-C7 -106°; N8-C9-C10-C11 145° | 2.62 |
| 4 | C3-C4-C5-C6 123°; C4-C5-C6-C7 -96°; N8-C9-C10-C11 -139° | 2.89 |
| 5 | C3-C4-C5-C6 -100°; C4-C5-C6-C7 110°; N8-C9-C10-C11 153° | 2.93 |

### C#Cc1cccc(C(=O)OC)n1

| conformer | shape | energy above the lowest (kJ/mol) |
| --- | --- | --- |
| 1 | C6-C7-C8-O9 0°; C7-C8-O10-C11 180° | 0.00 |
| 2 | C6-C7-C8-O9 -179°; C7-C8-O10-C11 -180° | 6.19 |
| 3 | C6-C7-C8-O9 -33°; C7-C8-O10-C11 -14° | 30.13 |